## Interaction energies, calculated (gas phase, molecules kept rigid in the shapes that they have in contact, zero with the same shapes far apart, ±0.4 kJ/mol)

### CC#CC=C=O and dimethyl ether, COC, C···O

distance (Å)	interaction energy (kJ/mol)
2.37	-9
2.57	-19
2.77	-21
2.97	-20
3.17	-17
3.47	-13
3.77	-10
4.27	-6
4.77	-4
5.77	-2
6.77	-1
8.77	0

### carbon dioxide, O=C=O and hydrogen peroxide, OO, C···O

distance (Å)	interaction energy (kJ/mol)
2.41	-2
2.61	-13
2.81	-16
3.01	-15
3.21	-12
3.51	-8
3.81	-6
4.31	-3
4.81	-2
5.81	0
6.81	0
8.81	0

### N#CCC(Cl)Cl and phenol, Oc1ccccc1, C···C

distance (Å)	interaction energy (kJ/mol)
2.84	-18
3.04	-33
3.24	-37
3.44	-35
3.64	-31
3.94	-24
4.24	-18
4.74	-11
5.24	-7
6.24	-3
7.24	-2
9.24	-1

### O=NCCCF and furan, c1ccoc1, O···C

distance (Å)	interaction energy (kJ/mol)
2.94	-11
3.14	-16
3.34	-18
3.54	-17
3.74	-15
4.04	-13
4.34	-10
4.84	-7
5.34	-4
6.34	-2
7.34	-1
9.34	0

### CC[C@@H](C)Cl and hydrogen sulfide, S, Cl···S

distance (Å)	interaction energy (kJ/mol)
3.49	-7
3.69	-12
3.89	-13
4.09	-12
4.29	-11
4.59	-8
4.89	-6
5.39	-4
5.89	-2
6.89	-1
7.89	-1
9.89	0

### S=C=NCCCl and trimethylamine, CN(C)C, Cl···C

distance (Å)	interaction energy (kJ/mol)
3.40	-15
3.60	-25
3.80	-27
4.00	-26
4.20	-23
4.50	-19
4.80	-14
5.30	-9
5.80	-6
6.80	-2
7.80	-1
9.80	0